Reaction enthalpies from bond strengths (computed, isolated molecules, 298.15 K, bond dissociation enthalpies in kcal/mol, ±0.6 kcal/mol)

CC(C)(C)CC(=O)NC[N+](=O)[O-] + N -> CC(C)(C)N + CC(=O)NC[N+](=O)[O-]
Broken: C-C in CC(C)(C)CC(=O)NC[N+](=O)[O-] 83.8, N-H in N 107.2
Formed: C-N in CC(C)(C)N 85.8, C-H in CC(=O)NC[N+](=O)[O-] 98.6
ΔH = 191.0 - 184.4 = 6.6 kcal/mol